Reaction thermochemistry, computed (gas phase, 298.15 K, ±1.5 to 4 kJ/mol):

reaction: type | heat of reaction (kJ/mol)
C=CCP + hydrogen chloride, Cl → PCCCCl: addition of hydrogen chloride to the C=C bond | -60.3
C=CCP + hydrogen chloride, Cl → CC(Cl)CP: addition of hydrogen chloride to the C=C bond | -70.4
C=CCP + 1,3-butadiene, C=CC=C → PCC1CC=CCC1: Diels-Alder reaction with 1,3-butadiene | -162.6
C=CCP + chlorine, ClCl → C=CC(P)Cl + hydrogen chloride, Cl: chlorination of a saturated carbon | -113.8
C=CCP + water, O → CC(O)CP: addition of water to the C=C bond | -51.4
C=CCP + water, O → OCCCP: addition of water to the C=C bond | -33.4
C=CCP + hydrogen bromide, Br → PCCCBr: addition of hydrogen bromide to the C=C bond | -69.3
C=CCP + hydrogen, [H][H] → CCCP: hydrogenation of the C=C bond | -124.7
N#Cc1c(O)sc(Cl)c1NN + water, O → NNc1c(Cl)sc(O)c1C(N)=O: addition of water to the C≡N bond | -120.2
N#Cc1c(O)sc(Cl)c1NN + methane, C → hydrogen cyanide, C#N + Cc1c(O)sc(Cl)c1NN: exchange of groups with methane | 43.5
C#Cc1ccc(C(=O)O)nn1 + nitric acid, O[N+](=O)[O-] → C#Cc1nnc(C(=O)O)cc1[N+](=O)[O-] + water, O: nitration of the aromatic ring with nitric acid | -80.9
C#Cc1ccc(C(=O)O)nn1 + methylamine, CN → C#Cc1ccc(C(=O)NC)nn1 + water, O: condensation of the acid with methylamine | -44.8
C#Cc1ccc(C(=O)O)nn1 + methanol, CO → C#Cc1ccc(C(=O)OC)nn1 + water, O: esterification with methanol | -8.2
C#Cc1ccc(C(=O)O)nn1 + methane, C → acetylene, C#C + Cc1ccc(C(=O)O)nn1: exchange of groups with methane | 11.7
C#Cc1ccc(C(=O)O)nn1 + hydrogen, [H][H] → C=Cc1ccc(C(=O)O)nn1: hydrogenation of the C#C bond to C=C | -188.1
C#Cc1ccc(C(=O)O)nn1 + methane, C → C#Cc1ccc(C)nn1 + formic acid, O=CO: exchange of groups with methane | 30.6
C#Cc1ccc(C(=O)O)nn1 → C#Cc1cccnn1 + carbon dioxide, O=C=O: loss of carbon dioxide | -17.2
C#Cc1ccc(C(=O)O)nn1 + chlorine, ClCl → C#Cc1cc(Cl)c(C(=O)O)nn1 + hydrogen chloride, Cl: chlorination of the aromatic ring | -96.4
CC(C)(C)CC(O)CC=[N+]=[N-] + chlorine, ClCl → CC(C)(C)CC(O)(Cl)CC=[N+]=[N-] + hydrogen chloride, Cl: chlorination of a saturated carbon | -133.8
CC(C)(C)CC(O)CC=[N+]=[N-] → CC(C)(C)C=CCC=[N+]=[N-] + water, O: loss of water | 40.9
CC(C)(C)CC(O)CC=[N+]=[N-] + methane, C → CC(O)CC(C)(C)C + CC=[N+]=[N-]: exchange of groups with methane | 18.4
CC(C)(C)CC(O)CC=[N+]=[N-] + chlorine, ClCl → CC(C)(CCl)CC(O)CC=[N+]=[N-] + hydrogen chloride, Cl: chlorination of a saturated carbon | -123.3
CC(C)(C)CC(O)CC=[N+]=[N-] + water, O → CC(C)(C)CC(O)CCO + nitrogen, N#N: exchange of diazo nitrogen for water | -242.7
CC(C)(C)CC(O)CC=[N+]=[N-] → CC(C)(C)CC=CC=[N+]=[N-] + water, O: loss of water | 19.2
CC(C)(C)CC(O)CC=[N+]=[N-] → CC(C)(C)CC(=O)CC=[N+]=[N-] + hydrogen, [H][H]: loss of hydrogen from the alcohol | 60.4
CC(C)(C)CC(O)CC=[N+]=[N-] + methane, C → neopentane, CC(C)(C)C + CC(O)CC=[N+]=[N-]: exchange of groups with methane | 1.5
CC(C)c1ccccc1C(F)(F)F + chlorine, ClCl → CC(CCl)c1ccccc1C(F)(F)F + hydrogen chloride, Cl: chlorination of a saturated carbon | -118.4
CC(C)c1ccccc1C(F)(F)F + nitric acid, O[N+](=O)[O-] → CC(C)c1ccc([N+](=O)[O-])cc1C(F)(F)F + water, O: nitration of the aromatic ring with nitric acid | -122.8
CC(C)c1ccccc1C(F)(F)F + chlorine, ClCl → CC(C)c1cc(Cl)ccc1C(F)(F)F + hydrogen chloride, Cl: chlorination of the aromatic ring | -122.5
CC(C)c1ccccc1C(F)(F)F + chlorine, ClCl → CC(C)(Cl)c1ccccc1C(F)(F)F + hydrogen chloride, Cl: chlorination of a saturated carbon | -96.5
CC(C)c1ccccc1C(F)(F)F + methane, C → Cc1ccccc1C(C)C + fluoroform, FC(F)F: exchange of groups with methane | 22.9
CC(C)c1ccccc1C(F)(F)F + chlorine, ClCl → CC(C)c1c(Cl)cccc1C(F)(F)F + hydrogen chloride, Cl: chlorination of the aromatic ring | -106.4
CC(C)c1ccccc1C(F)(F)F + nitric acid, O[N+](=O)[O-] → CC(C)c1cc([N+](=O)[O-])ccc1C(F)(F)F + water, O: nitration of the aromatic ring with nitric acid | -123.0
CC(C)c1ccccc1C(F)(F)F + methane, C → ethane, CC + CCc1ccccc1C(F)(F)F: exchange of groups with methane | 13.8
CN(C)C1CC([N+](=O)[O-])CO1 + chlorine, ClCl → CN(C)C1CC(Cl)([N+](=O)[O-])CO1 + hydrogen chloride, Cl: chlorination of a saturated carbon | -105.7
CN(C)C1CC([N+](=O)[O-])CO1 + chlorine, ClCl → CN(C)C1OCC([N+](=O)[O-])C1Cl + hydrogen chloride, Cl: chlorination of a saturated carbon | -112.2
CN(C)C1CC([N+](=O)[O-])CO1 + 3 hydrogen, [H][H] → CN(C)C1CC(N)CO1 + 2 water, O: reduction of the nitro group with hydrogen | -433.0
O=Cc1cc(S)cc(Br)c1 + hydroxylamine, NO → ON=Cc1cc(S)cc(Br)c1 + water, O: oxime formation | -54.4
O=Cc1cc(S)cc(Br)c1 + methanol, CO → COC(O)c1cc(S)cc(Br)c1: addition of methanol to the carbonyl group | -38.1
O=Cc1cc(S)cc(Br)c1 + chlorine, ClCl → O=Cc1cc(S)cc(Br)c1Cl + hydrogen chloride, Cl: chlorination of the aromatic ring | -104.0
O=Cc1cc(S)cc(Br)c1 + hydrogen cyanide, C#N → N#CC(O)c1cc(S)cc(Br)c1: addition of hydrogen cyanide to the carbonyl group | -37.1
O=Cc1cc(S)cc(Br)c1 + water, O → OC(O)c1cc(S)cc(Br)c1: hydration of the carbonyl group | -17.5
O=Cc1cc(S)cc(Br)c1 + methylamine, CN → CN=Cc1cc(S)cc(Br)c1 + water, O: imine formation with methylamine | -25.3
O=Cc1cc(S)cc(Br)c1 + hydrogen chloride, Cl → O=Cc1cc(S)cc(Cl)c1 + hydrogen bromide, Br: exchange of bromine for chlorine | 4.5
O=Cc1cc(S)cc(Br)c1 + hydrogen peroxide, OO → O=C(O)c1cc(S)cc(Br)c1 + water, O: oxidation of the C(=O)-H group with hydrogen peroxide | -364.4
C[Si](C)(C)C=CC=NS(C)(=O)=O + chlorine, ClCl → C[Si](C)(C)C=CC=NS(=O)(=O)CCl + hydrogen chloride, Cl: chlorination of a saturated carbon | -95.2
C[Si](C)(C)C=CC=NS(C)(=O)=O + methane, C → C=NS(C)(=O)=O + CC=C[Si](C)(C)C: exchange of groups with methane | 52.9
C[Si](C)(C)C=CC=NS(C)(=O)=O + water, O → C[Si](C)(C)CC(O)C=NS(C)(=O)=O: addition of water to the C=C bond | -33.4
C[Si](C)(C)C=CC=NS(C)(=O)=O + hydrogen chloride, Cl → C[Si](C)(C)CC(Cl)C=NS(C)(=O)=O: addition of hydrogen chloride to the C=C bond | -46.1
C[Si](C)(C)C=CC=NS(C)(=O)=O + hydrogen, [H][H] → C[Si](C)(C)C=CCNS(C)(=O)=O: hydrogenation of the C=N bond | -87.9
C[Si](C)(C)C=CC=NS(C)(=O)=O + bromine, BrBr → C[Si](C)(C)C(Br)C(Br)C=NS(C)(=O)=O: addition of bromine to the C=C bond | -91.4
C[Si](C)(C)C=CC=NS(C)(=O)=O + water, O → C[Si](C)(C)C(O)CC=NS(C)(=O)=O: addition of water to the C=C bond | -15.2
C[Si](C)(C)C=CC=NS(C)(=O)=O + hydrogen chloride, Cl → C[Si](C)(C)C(Cl)CC=NS(C)(=O)=O: addition of hydrogen chloride to the C=C bond | -42.4